Enthalpies of isomers (computed, gas phase, 298.15 K):

C11H12OS2 (±0.6 kcal/mol):

{"isomer": "C=C[C@H](S/C=C\\[C@H]1CO1)c1cccs1", "enthalpy_above_the_lowest_of_these_kcal_per_mol": 31.3}
{"isomer": "C=C[C@H](S/C=C/C(C)=O)c1cccs1", "enthalpy_above_the_lowest_of_these_kcal_per_mol": 0.0}

C17H27NO3S2 (±0.3 kcal/mol):

{"isomer": "CO[C@]12CCC[C@H]1CN(C(=O)O[C@@H]1CCCC[C@H]3S[C@H]13)CCS2", "enthalpy_above_the_lowest_of_these_kcal_per_mol": 12.6}
{"isomer": "CO[C@]12CCC[C@H]1CN(C(=O)O[C@H]1CCCC[C@H]3S[C@@H]31)CCS2", "enthalpy_above_the_lowest_of_these_kcal_per_mol": 11.8}
{"isomer": "CO[C@]12CCC[C@H]1CN(C(=O)O[C@H]1CCCC[C@H]3S[C@H]31)CCS2", "enthalpy_above_the_lowest_of_these_kcal_per_mol": 3.2}
{"isomer": "CO[C@]12CCC[C@H]1CN(C(=O)O[C@H]1CCCC[C@@H]3S[C@H]13)CCS2", "enthalpy_above_the_lowest_of_these_kcal_per_mol": 0.0}

C9H11NS (±0.2 kcal/mol):

{"isomer": "N/C=C/[C@H]1C[C@H]1c1cccs1", "enthalpy_above_the_lowest_of_these_kcal_per_mol": 2.2}
{"isomer": "N/C=C/[C@H]1C[C@@H]1c1cccs1", "enthalpy_above_the_lowest_of_these_kcal_per_mol": 2.1}
{"isomer": "N/C=C\\[C@H]1C[C@H]1c1cccs1", "enthalpy_above_the_lowest_of_these_kcal_per_mol": 1.2}
{"isomer": "N/C=C\\[C@H]1C[C@@H]1c1cccs1", "enthalpy_above_the_lowest_of_these_kcal_per_mol": 0.0}

C18H21BrN2OS (±0.3 kcal/mol):

{"isomer": "CC(=O)N[C@]1(Cc2ccc3ccncc3c2)CCCC[C@H](Br)S1", "enthalpy_above_the_lowest_of_these_kcal_per_mol": 2.0}
{"isomer": "CC(=O)N[C@]1(Cc2ccc3ccncc3c2)CCCC[C@@H](Br)S1", "enthalpy_above_the_lowest_of_these_kcal_per_mol": 0.0}